Calculated tautomeric equilibria (gas phase, 298.15 K, ±0.2 to 0.8 kcal/mol)

| tautomer A | tautomer B | ΔH (A to B) (kcal/mol) | ΔG (A to B) (kcal/mol) | B at equilibrium (%) |
| --- | --- | --- | --- | --- |
| CN(C)c1ccc2[nH]c(C(C)(C)C)nc2c1 | CN(C)c1ccc2nc(C(C)(C)C)[nH]c2c1 | -0.3 | -0.3 | 64 |
| NC(C(=O)O)=C(O)OCBr | NC(C(=O)O)C(=O)OCBr | -10.0 | -10.4 | >99 |
| N=C(C(=O)OCBr)C(O)O | NC(C(=O)O)C(=O)OCBr | -21.9 | -21.5 | >99 |
| NC(C(=O)OCBr)=C(O)O | NC(C(=O)O)C(=O)OCBr | -6.4 | -7.0 | >99 |
| N=C(C(=O)O)C(O)OCBr | NC(C(=O)O)C(=O)OCBr | -16.3 | -16.6 | >99 |
| O=C1C=CC=C(C(=O)OCCc2ccccc2)C1 | O=C(OCCc1ccccc1)c1cccc(O)c1 | -18.0 | -17.4 | >99 |
| CC(C)=c1ccc(=CO)s1 | CC(C)c1ccc(C=O)s1 | -17.8 | -16.6 | >99 |
| CC(C)=C1C=CC(C=O)S1 | CC(C)c1ccc(C=O)s1 | -17.4 | -16.1 | >99 |
| CN(C)C(CS(C)(=O)=O)=NO | CN(C)C(CS(C)(=O)=O)N=O | 22.9 | 22.4 | <1 |
| C=C(O)OC | COC(C)=O (methyl acetate) | -25.8 | -26.7 | >99 |
| COC(=O)c1nc2cc(S(C)(=O)=O)ccc2[nH]1 | COC(=O)c1nc2ccc(S(C)(=O)=O)cc2[nH]1 | 0.0 | 0.1 | 46 |
| COC(O)=C1N=c2ccc(S(C)(=O)=O)cc2=N1 | COC(=O)c1nc2ccc(S(C)(=O)=O)cc2[nH]1 | -27.5 | -28.0 | >99 |
| COC(=O)C1N=c2ccc(S(C)(=O)=O)cc2=N1 | COC(=O)c1nc2ccc(S(C)(=O)=O)cc2[nH]1 | -37.2 | -37.0 | >99 |
| CN(CCO)C(O)=CBr | CN(CCO)C(=O)CBr | -21.9 | -22.0 | >99 |
| [O-][N+](O)=COCOCBr | O=[N+]([O-])COCOCBr | -15.1 | -14.8 | >99 |
| O=P(O)(O)OC(O)=COc1ccccc1 | O=C(COc1ccccc1)OP(=O)(O)O | -21.9 | -20.4 | >99 |
| CC1C(Cl)CCC1OC=CO | CC1C(Cl)CCC1OCC=O | -5.0 | -5.1 | >99 |
| COC(O)=C1CC(Cl)C(=O)O1 | COC(=O)C1CC(Cl)C(=O)O1 | -25.3 | -25.0 | >99 |
| COC(=O)C1CC(Cl)=C(O)O1 | COC(=O)C1CC(Cl)C(=O)O1 | -22.9 | -22.8 | >99 |
| COC(O)=C1CC(Cl)=C(O)O1 | COC(=O)C1CC(Cl)C(=O)O1 | -47.6 | -46.7 | >99 |